Relaxed molecules: calculated positions (Å); atoms in the order of the SMILES, hydrogens last

COC[C@H]1CC[C@@H](Oc2ccccc2)C1

atom  x (Å)   y (Å)   z (Å)
C1    1.072   -2.276  2.642
O2    1.720   -1.238  1.947
C3    1.653   -1.428  0.551
C4    2.242   -0.219  -0.142
C5    2.282   -0.431  -1.673
C6    1.665   0.834   -2.275
C7    0.647   1.264   -1.234
O8    -0.452  0.359   -1.369
C9    -1.573  0.584   -0.632
C10   -1.775  1.686   0.195
C11   -2.979  1.811   0.887
C12   -3.976  0.855   0.767
C13   -3.765  -0.243  -0.063
C14   -2.575  -0.382  -0.757
C15   1.388   1.046   0.083
H16   1.187   -2.081  3.705
H17   1.515   -3.249  2.406
H18   0.006   -2.310  2.395
H19   0.609   -1.561  0.237
H20   2.207   -2.336  0.270
H21   3.245   -0.067  0.257
H22   1.672   -1.296  -1.941
H23   3.290   -0.616  -2.040
H24   1.212   0.681   -3.252
H25   2.416   1.622   -2.363
H26   0.294   2.287   -1.380
H27   -1.013  2.440   0.315
H28   -3.125  2.668   1.529
H29   -4.903  0.963   1.309
H30   -4.533  -0.997  -0.170
H31   -2.399  -1.225  -1.410
H32   2.023   1.914   0.270
H33   0.721   0.937   0.935

CP(C)C(=O)/C=C\[C@H](O)S(C)(=O)=O

atom  x (Å)   y (Å)   z (Å)
C1    0.663   -2.855  1.490
P2    0.593   -1.357  2.535
C3    -1.215  -1.015  2.560
C4    1.132   -0.141  1.252
O5    1.936   -0.446  0.388
C6    0.584   1.242   1.375
C7    0.342   2.046   0.335
C8    0.588   1.690   -1.101
O9    0.661   2.800   -1.950
S10   -0.794  0.655   -1.687
C11   -0.180  0.023   -3.213
O12   -1.865  1.578   -1.964
O13   -1.014  -0.443  -0.790
H14   1.698   -3.039  1.213
H15   0.066   -2.731  0.586
H16   0.297   -3.705  2.064
H17   -1.417  -0.092  3.102
H18   -1.694  -1.828  3.106
H19   -1.633  -0.950  1.558
H20   0.318   1.573   2.370
H21   -0.106  3.018   0.497
H22   1.495   1.104   -1.215
H23   -0.225  3.178   -2.008
H24   0.144   0.857   -3.829
H25   0.637   -0.660  -2.996
H26   -1.009  -0.503  -3.679

C=C[C@H](S/C=C/[C@H]1CO1)c1ccccc1

atom  x (Å)   y (Å)   z (Å)
C1    -0.974  2.301   -3.071
C2    -0.919  0.989   -2.848
C3    -0.277  0.331   -1.657
S4    -1.553  -0.763  -0.926
C5    -0.586  -1.573  0.283
C6    -0.795  -2.839  0.658
C7    -0.053  -3.452  1.769
C8    -0.635  -4.531  2.573
O9    0.347   -4.818  1.580
C10   0.320   1.281   -0.653
C11   1.704   1.387   -0.546
C12   2.281   2.275   0.358
C13   1.474   3.067   1.164
C14   0.089   2.964   1.065
C15   -0.485  2.075   0.165
H16   -0.556  3.016   -2.376
H17   -1.439  2.683   -3.968
H18   -1.347  0.303   -3.570
H19   0.509   -0.333  -2.023
H20   0.161   -0.963  0.781
H21   -1.528  -3.458  0.154
H22   0.706   -2.831  2.232
H23   -0.310  -4.666  3.596
H24   -1.635  -4.877  2.341
H25   2.335   0.770   -1.174
H26   3.358   2.344   0.432
H27   1.918   3.756   1.868
H28   -0.545  3.575   1.693
H29   -1.560  1.983   0.099

C=CCC[C@H](Cl)C(C)=O

atom  x (Å)   y (Å)   z (Å)
C1    -0.882  2.805   -0.563
C2    -1.217  1.653   -1.142
C3    -0.252  0.740   -1.832
C4    -0.120  -0.608  -1.123
C5    0.408   -0.492  0.289
Cl6   2.082   0.172   0.297
C7    0.438   -1.826  1.033
C8    0.866   -1.799  2.475
O9    0.102   -2.843  0.473
H10   -1.617  3.426   -0.073
H11   0.143   3.157   -0.573
H12   -2.253  1.328   -1.109
H13   0.724   1.221   -1.900
H14   -0.593  0.553   -2.852
H15   0.526   -1.279  -1.689
H16   -1.096  -1.094  -1.059
H17   -0.177  0.225   0.867
H18   0.720   -2.781  2.912
H19   0.287   -1.053  3.022
H20   1.912   -1.509  2.548

COOCC(C)C

atom  x (Å)   y (Å)   z (Å)
C1    -0.357  2.212   -2.313
O2    -0.136  0.943   -1.739
O3    0.657   1.211   -0.548
C4    -0.049  0.613   0.527
C5    -0.066  -0.905  0.479
C6    -0.880  -1.431  1.654
C7    1.349   -1.463  0.488
H8    -0.924  2.015   -3.221
H9    -0.933  2.852   -1.643
H10   0.588   2.693   -2.566
H11   -1.065  1.017   0.563
H12   0.499   0.958   1.409
H13   -0.558  -1.197  -0.450
H14   -0.922  -2.520  1.639
H15   -1.902  -1.054  1.633
H16   -0.429  -1.131  2.602
H17   1.937   -1.049  -0.330
H18   1.850   -1.216  1.426
H19   1.339   -2.548  0.390

CC#CC/N=C(\COC(F)(F)F)OC

atom  x (Å)   y (Å)   z (Å)
C1    3.749   -1.504  -0.477
C2    2.469   -1.309  0.198
C3    1.415   -1.156  0.765
C4    0.123   -0.958  1.426
N5    -1.003  -1.132  0.505
C6    -1.260  -0.188  -0.297
C7    -0.543  1.130   -0.428
O8    -0.987  1.948   0.672
C9    -0.430  3.165   0.716
F10   -0.685  3.885   -0.381
F11   -0.920  3.806   1.760
F12   0.902   3.113   0.839
O13   -2.266  -0.268  -1.183
C14   -3.023  -1.478  -1.138
H15   3.721   -2.391  -1.106
H16   3.989   -0.647  -1.105
H17   4.549   -1.627  0.249
H18   0.102   0.025   1.903
H19   0.011   -1.698  2.215
H20   -0.813  1.604   -1.368
H21   0.533   0.984   -0.366
H22   -3.773  -1.377  -1.914
H23   -3.486  -1.596  -0.161
H24   -2.379  -2.333  -1.326